Bond lengths and angles, computed (isolated molecules, atoms numbered as in the SMILES, hydrogens last)

**C1CSCC[C@H]2[C@H](C1)C[C@@H]1CCCN[C@@H]12**

bond: length (Å)
- C1-C2: 1.522
- C2-S3: 1.816
- S3-C4: 1.815
- C4-C5: 1.527
- C5-C6: 1.528
- C6-C7: 1.555
- C7-C8: 1.527
- C7-C9: 1.534
- C9-C10: 1.524
- C10-C11: 1.526
- C11-C12: 1.525
- C12-C13: 1.524
- C13-N14: 1.460
- N14-C15: 1.464
- C8-C1: 1.525
- C15-C10: 1.538
- C15-C6: 1.542

angle: value (degrees)
- C2-C1-C8: 117.2
- C1-C2-S3: 117.7
- C2-S3-C4: 102.9
- S3-C4-C5: 115.9
- C4-C5-C6: 117.8
- C5-C6-C7: 114.2
- C5-C6-C15: 110.6
- C7-C6-C15: 105.7
- C6-C7-C8: 114.8
- C6-C7-C9: 105.2
- C8-C7-C9: 112.4
- C7-C8-C1: 116.9
- C7-C9-C10: 103.3
- C9-C10-C11: 116.9

**C1CSCC[C@H]2[C@@H](C1)C[C@H]1CCCN[C@H]12**

bond: length (Å)
- C1-C2: 1.521
- C2-S3: 1.810
- S3-C4: 1.808
- C4-C5: 1.526
- C5-C6: 1.530
- C6-C7: 1.575
- C7-C8: 1.532
- C7-C9: 1.539
- C9-C10: 1.523
- C10-C11: 1.525
- C11-C12: 1.526
- C12-C13: 1.525
- C13-N14: 1.460
- N14-C15: 1.463
- C8-C1: 1.523
- C15-C10: 1.534
- C15-C6: 1.543

angle: value (degrees)
- C2-C1-C8: 114.5
- C1-C2-S3: 113.9
- C2-S3-C4: 102.0
- S3-C4-C5: 118.5
- C4-C5-C6: 116.5
- C5-C6-C7: 120.6
- C5-C6-C15: 111.4
- C7-C6-C15: 105.0
- C6-C7-C8: 118.3
- C6-C7-C9: 104.8
- C8-C7-C9: 112.3
- C7-C8-C1: 113.6
- C7-C9-C10: 104.9
- C9-C10-C11: 116.4